Geometry of O[C@@H](S)/C=C\Cc1ccccc1, C10H12OS (calculated, isolated molecules, Å, at the energy minimum):

Rotational constants (GHz): 1.859, 0.381, 0.331

24
O[C@@H](S)/C=C\Cc1ccccc1
H 4.0327 0.6299 2.0948
H -1.5810 -2.3557 -1.7063
H 3.1892 0.4211 -0.2158
H -0.1332 1.0938 -1.2618
H -1.9004 0.6123 -2.3035
H 0.6497 -1.8830 -1.0361
C -2.3238 -0.3352 -1.9652
C -0.0071 -1.0488 -1.2538
C 2.4910 0.4942 0.6083
H -0.8324 0.5423 1.2303
H -3.5648 -1.0958 -0.0946
C 0.7057 0.6914 2.7230
S -3.3187 0.1536 -0.5072
C 1.1228 0.4711 0.3512
H 2.4432 0.8077 3.9834
O -3.1178 -0.9209 -2.9705
C 0.2331 0.5675 1.4228
H -3.8988 -0.3737 -3.0853
C 2.9675 0.6135 1.9112
C 2.0757 0.7130 2.9715
C 0.5971 0.3114 -1.0563
C -1.2584 -1.3248 -1.6244
H 0.0059 0.7700 3.5434
H 1.4225 0.4450 -1.7590